Conformers of C=C[C@H]1C[C@H]2[C@@H]1NN(CO)[C@H]2S(=O)(=O)C1CCC1 (calculated, gas phase, atoms numbered as in the SMILES, hydrogens last, from a machine-learned potential, ±0.4 kJ/mol)

| conformer | shape | energy above the lowest (kJ/mol) |
| --- | --- | --- |
| 1 | C1-C2-C3-C4 16°; N7-N8-C9-O10 -62°; N8-C9-O10-H30 75°; N8-C11-S12-O13 -176°; C11-S12-C15-C16 -74° | 0.00 |
| 2 | C1-C2-C3-C4 130°; N7-N8-C9-O10 -71°; N8-C9-O10-H30 -86°; N8-C11-S12-O13 -71°; C11-S12-C15-C16 -153°; hydrogen bond O10-H···O13 2.24 Å | 5.67 |
| 3 | C1-C2-C3-C4 12°; N7-N8-C9-O10 -64°; N8-C9-O10-H30 -94°; N8-C11-S12-O13 158°; C11-S12-C15-C16 -99° | 13.75 |
| 4 | C1-C2-C3-C4 9°; N7-N8-C9-O10 -58°; N8-C9-O10-H30 55°; N8-C11-S12-O13 69°; C11-S12-C15-C16 172° | 17.88 |
| 5 | C1-C2-C3-C4 12°; N7-N8-C9-O10 -63°; N8-C9-O10-H30 57°; N8-C11-S12-O13 23°; C11-S12-C15-C16 -169° | 18.51 |